**Reaction thermochemistry, calculated (isolated molecules, 298.15 K, machine-learned potential, ±0.03 eV)**

reaction: type, reaction enthalpy (eV), Gibbs energy of reaction (eV)
- COOC(=O)CCC(=O)O + C (methane) = CCCC(=O)OOC + O=CO (formic acid): exchange of groups with methane, 0.458, 0.364
- C=C(O)CCN + BrBr (bromine) = NCCC(O)(Br)CBr: addition of bromine to the C=C bond, -1.285, -0.786
- C=Cc1cnc(OC)nc1 + O[N+](=O)[O-] (nitric acid) = C=Cc1cnc(OC)nc1[N+](=O)[O-] + O (water): nitration of the aromatic ring with nitric acid, -1.089, -1.034